## Reaction thermochemistry (calculated, gas phase, 298.15 K, from a machine-learned potential, ±0.5 kcal/mol)

| reaction | reaction enthalpy (kcal/mol) |
| --- | --- |
| CN(C)CC(O)CBr + hydrogen chloride, Cl ⇌ CN(C)CC(O)CCl + hydrogen bromide, Br | 2.2 |
| CN(C)CC(O)CBr ⇌ CN(C)C=CCBr + water, O | 6.9 |
| CN(C)CC(O)CBr ⇌ CN(C)CC(=O)CBr + hydrogen, [H][H] | 19.3 |
| CN(C)CC(O)CBr + chlorine, ClCl ⇌ CN(CCl)CC(O)CBr + hydrogen chloride, Cl | -32.5 |